Computed positions (Å), displacements from the relaxed shape (Å), forces (eV/Å, ±0.009) and work on the way back, half of force times distance (eV), distorted molecules. Atoms in the order of the SMILES, hydrogens last

COC(CB(O)O)(OC)[S@@](C)=O:

25
positions, displacements, forces, work
C 1.623 -1.111 1.502 0.126 -0.087 -0.096 -13.530 6.807 1.642 1.227
O 1.789 -0.169 0.494 0.276 0.065 0.081 -3.647 0.326 -1.679 0.561
C 0.414 0.220 -0.067 0.137 0.118 0.077 0.403 -2.448 -1.495 0.174
C -0.749 0.671 0.835 0.010 0.134 -0.045 2.664 -1.816 4.027 0.199
B -2.164 1.130 0.228 0.013 0.206 -0.052 3.404 -14.703 0.420 1.503
O -2.491 2.268 0.192 0.000 0.021 0.017 -5.646 9.680 -2.481 -0.081
O -3.028 -0.042 -0.209 0.062 -0.034 -0.118 -4.992 22.800 -1.194 0.472
O 0.695 1.017 -1.131 0.168 0.007 0.029 -1.724 -4.920 -0.888 0.175
C 0.914 2.252 -0.822 -0.066 -0.041 -0.091 6.760 0.552 0.636 0.263
S -0.458 -1.424 -1.179 0.028 -0.119 -0.037 -3.126 6.519 -0.523 0.422
C 0.929 -2.082 -1.591 -0.102 0.070 -0.034 8.003 -4.028 2.613 0.594
O -1.245 -2.154 -0.231 -0.012 0.006 -0.072 -1.080 -2.460 2.032 0.074
H 0.700 -1.794 1.536 -0.117 0.076 0.028 1.772 0.589 -0.997 0.095
H 1.193 -0.333 2.547 -0.023 0.093 0.082 1.456 -2.322 -2.200 0.215
H 2.424 -1.415 1.734 -0.089 -0.032 0.008 10.806 -4.796 3.156 0.392
H -0.193 1.372 1.585 0.143 0.001 0.142 -1.357 -0.467 -1.237 0.185
H -0.902 -0.277 1.629 0.006 0.013 0.055 0.001 2.195 -2.270 0.048
H -3.335 2.226 -0.370 0.035 -0.141 -0.181 1.166 0.892 1.239 0.155
H -2.806 -0.777 -0.142 -0.062 0.135 -0.130 6.396 -18.716 1.956 1.589
H 0.343 2.738 -0.255 0.173 -0.107 -0.002 -6.449 3.540 3.776 0.751
H 1.132 2.752 -1.666 -0.156 -0.061 -0.034 0.813 1.983 -2.688 0.078
H 1.749 2.331 -0.090 -0.078 0.136 -0.035 0.856 -0.113 -0.827 0.027
H 1.702 -1.465 -2.042 0.018 -0.027 0.013 -0.588 0.941 -0.015 0.018
H 1.008 -2.983 -2.179 0.249 -0.022 0.050 -0.949 -0.445 -0.125 0.116
H 1.523 -2.378 -0.502 0.026 0.160 0.153 -1.411 0.414 -2.881 0.206

Sum of the work: 9.458 eV. Energy above the relaxed shape: 9.051 eV

C=C/C=C/C=C/C=C/c1ccccc1:

28
positions, displacements, forces, work
C -1.554 -1.532 6.540 0.000 0.000 0.000 -0.006 -0.008 0.020 0.000
C -1.391 -0.638 5.555 0.000 0.000 0.000 0.012 0.000 -0.062 0.000
C -0.997 -0.995 4.209 0.000 0.000 0.000 -0.037 -0.025 0.133 0.000
C -0.840 -0.101 3.210 0.000 0.000 0.000 0.024 -0.208 0.010 0.000
C -0.444 -0.457 1.872 0.000 0.000 0.000 -0.096 2.900 -0.922 0.000
C -0.309 0.565 0.898 -0.022 0.126 0.024 1.634 -10.642 -1.293 0.704
C 0.113 0.087 -0.465 0.000 0.000 0.000 -0.506 1.725 1.095 0.000
C 0.269 0.997 -1.447 0.000 0.000 0.000 0.059 -0.179 -0.155 0.000
C 0.665 0.739 -2.829 0.000 0.000 0.000 0.018 0.016 -0.074 0.000
C 0.780 1.820 -3.708 0.000 0.000 0.000 0.006 -0.034 -0.041 0.000
C 1.151 1.634 -5.035 0.000 0.000 0.000 0.000 -0.014 0.044 0.000
C 1.417 0.355 -5.508 0.000 0.000 0.000 0.006 0.024 -0.034 0.000
C 1.307 -0.732 -4.645 0.000 0.000 0.000 -0.016 -0.032 0.048 0.000
C 0.935 -0.546 -3.322 0.000 0.000 0.000 0.007 0.064 -0.035 0.000
H -1.850 -1.230 7.533 0.000 0.000 0.000 -0.005 0.006 0.014 0.000
H -1.394 -2.587 6.364 0.000 0.000 0.000 0.004 -0.007 0.005 0.000
H -1.560 0.415 5.752 0.000 0.000 0.000 0.003 -0.015 -0.002 0.000
H -0.822 -2.047 4.008 0.000 0.000 0.000 0.001 0.007 0.001 0.000
H -1.016 0.951 3.412 0.000 0.000 0.000 -0.001 -0.014 0.008 0.000
H -0.263 -1.508 1.671 0.000 0.000 0.000 0.047 0.220 -0.295 0.000
H -0.468 1.490 1.076 0.000 0.000 0.000 -1.064 6.156 1.210 0.000
H 0.288 -0.965 -0.660 0.000 0.000 0.000 -0.095 0.049 0.335 0.000
H 0.083 2.039 -1.204 0.000 0.000 0.000 0.005 0.000 -0.027 0.000
H 0.574 2.817 -3.343 0.000 0.000 0.000 -0.002 0.017 0.007 0.000
H 1.233 2.485 -5.694 0.000 0.000 0.000 0.001 0.016 -0.018 0.000
H 1.707 0.204 -6.538 0.000 0.000 0.000 -0.002 -0.001 0.005 0.000
H 1.512 -1.730 -5.008 0.000 0.000 0.000 -0.002 0.005 0.007 0.000
H 0.853 -1.404 -2.671 0.000 0.000 0.000 0.002 -0.027 0.014 0.000

Sum of the work: 0.704 eV. Energy above the relaxed shape: 0.656 eV

CC(=O)OCc1cccc(ON=O)c1:

23
positions, displacements, forces, work
C 2.829 -1.452 2.344 0.000 0.000 0.000 -0.030 -0.011 0.017 0.000
C 1.353 -1.321 2.118 0.000 0.000 0.000 0.010 -0.036 -0.003 0.000
O 0.578 -2.237 2.007 0.000 0.000 0.000 0.007 0.028 -0.003 0.000
O 0.993 -0.024 2.043 0.000 0.000 0.000 -0.016 0.015 -0.022 0.000
C -0.402 0.219 1.770 0.000 0.000 0.000 0.020 0.024 0.055 0.000
C -0.684 0.186 0.296 0.000 0.000 0.000 0.001 -0.020 -0.027 0.000
C -1.180 -0.967 -0.311 0.000 0.000 0.000 0.015 0.043 -0.028 0.000
C -1.421 -0.986 -1.680 0.000 0.000 0.000 0.015 0.015 0.002 0.000
C -1.165 0.138 -2.458 0.000 0.000 0.000 -0.016 -0.020 -0.075 0.000
C -0.683 1.283 -1.840 0.000 0.000 0.000 -0.348 -0.420 0.093 0.000
O -0.392 2.422 -2.571 0.000 0.000 0.000 -1.511 1.471 -1.809 0.000
N -1.533 2.792 -3.418 0.000 0.000 0.000 3.211 5.384 -2.898 0.000
O -1.188 4.006 -4.250 0.080 0.280 -0.192 -1.423 -6.646 4.750 1.443
C -0.444 1.321 -0.475 0.000 0.000 0.000 0.068 0.128 -0.034 0.000
H 3.140 -0.811 3.165 0.000 0.000 0.000 0.004 0.009 0.001 0.000
H 3.354 -1.125 1.449 0.000 0.000 0.000 0.008 0.003 -0.008 0.000
H 3.069 -2.487 2.555 0.000 0.000 0.000 0.004 -0.002 -0.008 0.000
H -0.586 1.210 2.177 0.000 0.000 0.000 -0.003 -0.007 -0.006 0.000
H -1.001 -0.517 2.300 0.000 0.000 0.000 -0.005 0.001 -0.014 0.000
H -1.354 -1.847 0.290 0.000 0.000 0.000 -0.003 -0.012 0.011 0.000
H -1.799 -1.884 -2.147 0.000 0.000 0.000 0.007 0.020 -0.012 0.000
H -1.329 0.128 -3.525 0.000 0.000 0.000 -0.007 0.021 0.001 0.000
H -0.071 2.232 -0.028 0.000 0.000 0.000 -0.007 0.008 0.015 0.000

Sum of the work: 1.443 eV. Energy above the relaxed shape: 2.304 eV